Reaction enthalpies from bond strengths (calculated, isolated molecules, 298.15 K, bond dissociation enthalpies in kJ/mol, from a machine-learned potential, ±2 kJ/mol)

O=[N+]([O-])c1ncccn1 + O -> Oc1ncccn1 + O=[NH+][O-]: ΔH -27 kJ/mol
  broken: C-N in O=[N+]([O-])c1ncccn1 265, O-H in O 496
  formed: C-O in Oc1ncccn1 494, N-H in O=[NH+][O-] 294